Computed bond strengths (isolated molecules, 298.15 K, some bonds left out, machine-learned potential, ±0.5 kcal/mol)

CCCC(C)OOC:

bond,radicals formed,bond dissociation enthalpy (kcal/mol)
O-O,CCCC(C)[O] + C[O],39.5
C-O,CCCC(C)O[O] + [CH3],66.0
C-O,C[CH]CCC + CO[O],70.3
C-C,[CH3] + [CH2]CC(C)OOC,89.5
C-C,[CH2]C + [CH2]C(C)OOC,89.8
C-H,C[CH]CC(C)OOC + [H],99.0
C-H,CC[CH]C(C)OOC + [H],99.7
C-H,[CH2]CCC(C)OOC + [H],101.1
C-H,[CH2]C(CCC)OOC + [H],103.1

OCOCBr:

bond,radicals formed,bond dissociation enthalpy (kcal/mol)
C-Br,[CH2]OCO + [Br],69.5
C-O,[O]CO + [CH2]Br,85.6
C-O,[CH2]O + [O]CBr,89.3
C-H,OCO[CH]Br + [H],97.6
C-H,O[CH]OCBr + [H],98.1
C-O,[OH] + [CH2]OCBr,99.1
O-H,[O]COCBr + [H],104.9

CC1CC(N(C)C)CO1:

bond,radicals formed,bond dissociation enthalpy (kcal/mol)
C-N,CC1C[CH]CO1 + C[N]C,77.6
C-N,C[N]C1COC(C)C1 + [CH3],78.1
C-C,[CH3] + CN(C)C1C[CH]OC1,86.2
C-H,CC1C[C](N(C)C)CO1 + [H],91.3
C-H,C[C]1CC(N(C)C)CO1 + [H],92.7
C-H,[CH2]N(C)C1COC(C)C1 + [H],93.3
C-H,CC1CC(N(C)C)[CH]O1 + [H],94.3
C-H,CC1[CH]C(N(C)C)CO1 + [H],99.0
C-H,[CH2]C1CC(N(C)C)CO1 + [H],102.8